**Computed geometry and vibrations (isolated molecules, Å, at the energy minimum)**

Clc1ccc([C@@H]2C[C@@H]2/C=C\[C@H]2CO2)cc1, C13H13ClO

Harmonic vibrations (cm^-1): 19, 26, 52, 57, 109, 132, 170, 222, 265, 306, 330, 338, 354, 415, 442, 478, 518, 585, 618, 642, 651, 732, 771, 784, 816, 841, 842, 845, 851, 878, 922, 957, 966, 984, 992, 1002, 1035, 1055, 1073, 1091, 1111, 1120, 1122, 1128, 1158, 1169, 1192, 1194, 1208, 1248, 1282, 1288, 1303, 1325, 1342, 1389, 1404, 1429, 1482, 1497, 1528, 1535, 1616, 1647, 1713, 3107, 3143, 3149, 3151, 3158, 3174, 3182, 3188, 3192, 3203, 3211, 3212, 3237
Zero-point energy: 6.131 eV
Entropy at 298.15 K (vibrations below 60 cm^-1 counted as 60): 496.1 J/(mol K)
Rotational constants (GHz): 0.996, 0.222, 0.193

28
C13H13ClO
H 0.6067 -1.0135 -0.9616
C 0.0864 -2.3553 0.5360
H 0.5254 -2.2134 2.6824
H -1.6197 1.1495 0.5854
C 1.2837 -0.1817 0.9283
H 2.6304 0.4225 -0.7161
H 3.2282 0.9164 0.9330
C -0.2582 2.5453 -2.7463
H 0.1120 2.9351 -3.6829
C 1.0632 1.2852 0.5847
C 0.1423 1.6721 -0.5203
C -1.2379 1.5489 -0.3449
H 1.0237 1.9372 1.4480
C 0.6388 -1.2163 0.1030
C -2.1249 1.9148 -1.3475
H -0.3523 -3.0354 -0.1841
H -1.4155 -3.5884 3.4328
H -1.8976 -3.8751 1.6818
C 0.6165 2.1737 -1.7296
O 0.1461 -4.2207 2.1386
C -1.6231 2.4109 -2.5446
C 0.0089 -2.8032 1.9360
C 2.3875 0.6468 0.3128
C -1.1204 -3.6198 2.3917
Cl -2.7213 2.8638 -3.8052
H 1.3809 -0.3921 1.9827
H -3.1915 1.8134 -1.2120
H 1.6819 2.2795 -1.8821

Clc1ccc([C@@H]2C[C@H]2/C=C/[C@@H]2CO2)cc1, C13H13ClO

Harmonic vibrations (cm^-1): 12, 36, 42, 70, 96, 144, 154, 182, 268, 290, 299, 348, 387, 412, 421, 456, 498, 523, 622, 642, 649, 729, 780, 803, 823, 842, 846, 868, 894, 915, 949, 961, 966, 984, 985, 993, 1035, 1068, 1071, 1100, 1107, 1113, 1119, 1125, 1162, 1175, 1192, 1197, 1212, 1243, 1270, 1279, 1304, 1323, 1325, 1362, 1422, 1429, 1443, 1499, 1523, 1536, 1616, 1647, 1721, 3109, 3127, 3143, 3146, 3148, 3156, 3163, 3179, 3190, 3208, 3211, 3212, 3236
Zero-point energy: 6.121 eV
Entropy at 298.15 K (vibrations below 60 cm^-1 counted as 60): 498.7 J/(mol K)
Rotational constants (GHz): 1.528, 0.172, 0.160

28
C13H13ClO
H -0.4246 -2.9501 3.1851
H 1.8057 4.7746 -0.2987
C -0.6931 -0.5203 -0.7666
C 0.5048 0.4004 -0.9034
H 0.5338 -1.1243 -2.5131
C 0.3104 1.8499 -0.7646
C -0.5516 -1.8010 -0.0215
H 1.4345 0.0071 -0.5129
C -0.3101 -4.2132 0.0415
H -0.6109 3.9549 1.4599
H 2.1433 2.3027 0.1630
H -0.5904 0.2741 -2.8350
C -0.4286 -2.9628 2.1053
C -0.4347 -3.0258 -0.6738
C 0.9640 4.1323 -0.0612
O -0.2874 4.6329 -0.5251
H -0.2205 -5.1613 -0.4676
H -0.6356 -0.8443 1.8973
H -0.6185 2.2655 -1.1427
C -0.5483 -1.7886 1.3758
C 1.1961 2.6787 -0.2082
H 0.0951 5.6509 1.3012
C -0.0588 -0.3188 -2.1058
C -0.3081 -4.1698 1.4268
H -0.4477 -3.0589 -1.7545
C -0.0308 4.6616 0.8801
Cl -0.1546 -5.6413 2.3280
H -1.6331 -0.0053 -0.6094

CC(=O)NCC(=O)/C=C/CN(C)C, C9H16N2O2

Harmonic vibrations (cm^-1): 23, 36, 51, 54, 58, 74, 111, 156, 183, 188, 248, 268, 272, 288, 322, 372, 390, 447, 461, 497, 535, 585, 625, 643, 656, 806, 838, 889, 983, 990, 1005, 1012, 1020, 1057, 1062, 1069, 1119, 1128, 1165, 1186, 1211, 1230, 1252, 1264, 1281, 1309, 1318, 1334, 1391, 1396, 1413, 1444, 1471, 1479, 1488, 1492, 1492, 1502, 1505, 1507, 1518, 1547, 1694, 1730, 1746, 2932, 2941, 2947, 3037, 3051, 3058, 3069, 3081, 3086, 3129, 3133, 3136, 3159, 3163, 3175, 3620
Zero-point energy: 6.732 eV
Entropy at 298.15 K (vibrations below 60 cm^-1 counted as 60): 530.4 J/(mol K)
Rotational constants (GHz): 1.731, 0.258, 0.238

29
C9H16N2O2
H -2.8417 4.3477 2.5946
C 0.9457 -0.7260 -0.1475
H 0.2094 -4.0287 -0.6623
C -0.2041 0.5550 1.6455
C 0.5977 -0.5700 1.1340
C 1.7906 -1.8508 -0.6516
O -1.5212 4.0001 -0.3826
N -1.4220 2.6137 1.3876
C 2.1235 -3.4170 -2.4160
N 1.1767 -2.5092 -1.7932
H -1.2740 1.1553 -0.1096
C -1.7665 3.7811 0.7923
H 2.0024 -2.5573 0.1681
H 2.9984 -2.8637 -2.7526
H -1.5520 2.4581 2.3735
H 2.7474 -1.4399 -0.9832
H -0.4760 -3.6885 -2.2659
C -0.0170 -3.2339 -1.3904
H 0.9016 -1.2865 1.8875
C -2.4526 4.7890 1.6797
H 0.1876 2.0712 0.1756
O -0.4873 0.6269 2.8277
H 1.6594 -3.8877 -3.2805
H -3.2609 5.2510 1.1209
H -0.7357 -2.5527 -0.9394
C -0.6725 1.6203 0.6756
H -1.7358 5.5661 1.9398
H 2.4545 -4.2101 -1.7279
H 0.6246 -0.0135 -0.8996

C=C[C@@H](C[C@H](C=C)C(C)(C)C)B(O)O, C11H21BO2

Harmonic vibrations (cm^-1): 22, 44, 63, 73, 89, 92, 121, 166, 201, 215, 235, 251, 266, 271, 284, 316, 328, 356, 379, 410, 424, 447, 459, 498, 521, 560, 574, 641, 668, 699, 776, 802, 864, 922, 934, 935, 946, 951, 952, 959, 1006, 1010, 1026, 1027, 1030, 1034, 1042, 1069, 1083, 1129, 1140, 1196, 1231, 1251, 1263, 1276, 1303, 1319, 1321, 1337, 1345, 1372, 1395, 1403, 1406, 1424, 1430, 1456, 1463, 1487, 1490, 1491, 1499, 1514, 1515, 1524, 1680, 1686, 2991, 3003, 3024, 3027, 3033, 3042, 3088, 3095, 3099, 3103, 3114, 3116, 3118, 3134, 3135, 3143, 3148, 3228, 3233, 3851, 3892
Zero-point energy: 8.369 eV
Entropy at 298.15 K (vibrations below 60 cm^-1 counted as 60): 546.9 J/(mol K)
Rotational constants (GHz): 0.953, 0.435, 0.358

35
C11H21BO2
H -2.2905 -0.1577 -3.2680
H 3.3255 1.9066 -0.2140
H 0.7225 2.3339 2.4032
O -1.5849 -0.4472 -2.6855
H 0.9995 -1.4430 0.1396
C 2.3844 1.4236 -0.4812
C -0.7339 1.4829 -0.2562
C -1.0656 -1.5184 -0.4456
C 1.3449 2.4819 1.5185
H -2.5472 2.5583 -0.3519
H 1.7741 -0.0045 2.6014
C -0.8428 -2.9380 -0.8900
C 1.5632 1.1608 0.7806
C -1.9109 1.8940 0.2155
H 1.8600 2.0834 -1.1728
H -0.2820 0.2945 1.4211
H 3.2756 0.7162 2.0193
H 0.6494 -0.5773 -1.3489
H 2.3015 2.8946 1.8419
C 0.1808 0.5296 0.4541
H 0.8517 3.2179 0.8852
B -2.0753 -0.8824 -1.4898
H -1.7848 -3.9405 0.7090
H 2.6209 -0.7051 1.2178
H -1.0722 -5.0155 -0.6146
C -1.2558 -4.0219 -0.2322
H -0.4180 1.8173 -1.2392
H -1.5292 -1.5475 0.5477
H 2.6235 0.4989 -1.0054
H -0.3114 -3.0600 -1.8291
C 0.2791 -0.7801 -0.3415
H -3.7031 -1.2004 -0.4644
H -2.2685 1.5720 1.1860
C 2.3508 0.2305 1.7048
O -3.4313 -0.8575 -1.3154